Torsional energies of C[C@@H](N)[Si](C)(C)C (computed, gas phase, the rest relaxed at each angle, atoms numbered as in the SMILES, hydrogens last, ±0.1 kcal/mol):

{"c1_c2_si4_c5_angle_degrees": -150, "relative_energy_kcal_per_mol": 0.7}
{"c1_c2_si4_c5_angle_degrees": -120, "relative_energy_kcal_per_mol": 2.6}
{"c1_c2_si4_c5_angle_degrees": -90, "relative_energy_kcal_per_mol": 1.5}
{"c1_c2_si4_c5_angle_degrees": -60, "relative_energy_kcal_per_mol": 0.0}
{"c1_c2_si4_c5_angle_degrees": -30, "relative_energy_kcal_per_mol": 0.7}
{"c1_c2_si4_c5_angle_degrees": 0, "relative_energy_kcal_per_mol": 2.6}
{"c1_c2_si4_c5_angle_degrees": 30, "relative_energy_kcal_per_mol": 1.6}
{"c1_c2_si4_c5_angle_degrees": 60, "relative_energy_kcal_per_mol": 0.1}
{"c1_c2_si4_c5_angle_degrees": 90, "relative_energy_kcal_per_mol": 0.7}
{"c1_c2_si4_c5_angle_degrees": 120, "relative_energy_kcal_per_mol": 2.6}
{"c1_c2_si4_c5_angle_degrees": 150, "relative_energy_kcal_per_mol": 1.5}
{"c1_c2_si4_c5_angle_degrees": 180, "relative_energy_kcal_per_mol": 0.0}